## Vibrations of CC(C)/C(O)=C\C(=O)CCN, C8H15NO2 (calculated, isolated molecules, harmonic)

Harmonic vibrations (cm^-1): 34, 47, 57, 126, 164, 172, 222, 226, 256, 271, 285, 319, 324, 363, 404, 417, 442, 571, 592, 672, 692, 756, 850, 876, 890, 911, 925, 941, 978, 979, 1062, 1079, 1107, 1123, 1141, 1192, 1199, 1229, 1239, 1306, 1340, 1353, 1357, 1389, 1400, 1423, 1431, 1444, 1449, 1491, 1501, 1506, 1516, 1525, 1650, 1675, 1734, 3007, 3013, 3030, 3034, 3078, 3084, 3089, 3103, 3122, 3127, 3136, 3183, 3507, 3592, 3831
Zero-point energy: 142.3 kcal/mol
Entropy at 298.15 K (vibrations below 60 cm^-1 counted as 60): 467.8 J/(mol K)
Rotational constants (GHz): 2.146, 0.526, 0.480